Distorted molecules, computed positions (Å) and forces (kJ/mol/Å, ±0.9). Atoms in the order of the SMILES, hydrogens last

CC#Cc1cccc(OP(=O)(O)O)c1

Energy above the relaxed shape: 146.4 kJ/mol

atom x y z Fx Fy Fz
C1 -2.373 -1.811 -4.120 211.0 114.7 -73.1
C2 -1.912 -1.208 -2.849 -36.7 -28.3 18.1
C3 -1.524 -0.793 -1.774 -139.1 -101.9 -211.1
C4 -1.225 -0.268 -0.525 717.4 150.4 -502.4
C5 -1.932 -0.261 0.510 -866.1 -199.8 562.2
C6 -1.569 0.284 1.732 -232.6 -109.1 266.5
C7 -0.335 0.797 1.911 -31.4 103.9 118.1
C8 0.439 0.912 0.811 204.4 -111.2 -257.9
O9 1.715 1.474 0.874 50.6 6.4 23.6
P10 2.850 1.051 1.921 -55.4 221.4 -75.6
O11 2.513 1.259 3.320 11.3 -41.1 20.8
O12 4.038 1.999 1.402 -41.7 1.4 127.3
O13 3.240 -0.374 1.454 32.2 -145.3 61.8
C14 0.091 0.333 -0.419 -34.1 57.9 66.1
H15 -3.193 -2.458 -4.085 -141.3 -65.3 65.5
H16 -1.557 -2.450 -4.500 -16.4 39.1 -1.2
H17 -2.578 -1.037 -4.894 17.9 -44.3 58.8
H18 -3.032 -0.795 0.421 270.3 142.9 38.1
H19 -2.259 0.181 2.680 124.4 22.2 -217.7
H20 -0.018 1.210 2.843 19.6 8.0 42.0
H21 4.232 2.618 2.149 -16.0 -66.7 -98.1
H22 3.379 -0.979 2.213 -8.9 54.2 -71.8
H23 0.784 0.395 -1.265 -39.1 -9.5 39.6

C=C(/C=C/OC(C)=O)[N+](=O)[O-]

Energy above the relaxed shape: 117.8 kJ/mol

atom x y z Fx Fy Fz
C1 -1.678 -1.484 -1.838 486.1 -442.7 -128.2
C2 -0.460 -1.778 -1.235 -367.2 28.4 -244.7
C3 0.018 -1.031 -0.139 264.2 -153.2 252.3
C4 -0.006 0.302 -0.014 -27.2 -101.0 1.5
O5 0.457 0.883 1.117 61.6 114.9 45.1
C6 0.366 2.313 1.176 -197.3 -237.2 -196.7
C7 0.967 2.787 2.406 -11.3 195.7 -136.5
O8 -0.289 2.854 0.326 81.4 66.9 67.1
N9 0.275 -2.983 -1.782 319.8 421.2 642.7
O10 -0.114 -3.479 -2.724 -195.5 -324.6 -510.6
O11 1.326 -3.239 -1.135 -111.1 -26.9 -87.7
H12 -1.982 -2.051 -2.711 -7.9 12.7 19.5
H13 -2.218 -0.751 -1.486 -269.4 354.0 171.0
H14 0.576 -1.719 0.612 -92.9 164.0 -95.1
H15 -0.438 0.931 -0.757 -11.1 46.7 -31.5
H16 0.719 3.848 2.472 19.6 -26.0 45.8
H17 0.618 2.185 3.162 -93.7 -96.2 189.7
H18 2.000 2.617 2.351 152.1 3.3 -3.6